Electron affinities of radicals, computed (gas phase, 298.15 K, from a machine-learned potential, ±0.5 kcal/mol)

{"radical": "[CH2]C(=O)CCCN=[N+]=[N-]", "anion": "[CH2-]C(=O)CCCN=[N+]=[N-]", "electron_affinity_kcal_per_mol": 48.2}
{"radical": "CC(=O)[CH]CCN=[N+]=[N-]", "anion": "CC(=O)[CH-]CCN=[N+]=[N-]", "electron_affinity_kcal_per_mol": 48.6}
{"radical": "CC(CC[O])N=[N+]=[N-]", "anion": "CC(CC[O-])N=[N+]=[N-]", "electron_affinity_kcal_per_mol": 50.7}
{"radical": "CC(N=[N+]=[N-])B([O])O", "anion": "CC(N=[N+]=[N-])B([O-])O", "electron_affinity_kcal_per_mol": 75.9}
{"radical": "CC([S])N=[N+]=[N-]", "anion": "CC([S-])N=[N+]=[N-]", "electron_affinity_kcal_per_mol": 60.7}